## Computed conformers (gas phase, atoms numbered as in the SMILES, hydrogens last, ±0.1 kcal/mol)

### O=C(c1nnccc1NCc1cn[nH]c1)[C@@H]1CSCO1

conformer: shape | ΔE (kcal/mol)
1: O1-C2-C3-N4 176°; C7-C8-N9-C10 0°; C8-N9-C10-C11 -71°; N9-C10-C11-C12 160°; O1-C2-C16-C17 108°; hydrogen bond N9-H···O1 1.89 Å | 0.00
2: O1-C2-C3-N4 175°; C7-C8-N9-C10 1°; C8-N9-C10-C11 180°; N9-C10-C11-C12 104°; O1-C2-C16-C17 109°; hydrogen bond N9-H···O1 1.91 Å | 0.63
3: O1-C2-C3-N4 175°; C7-C8-N9-C10 1°; C8-N9-C10-C11 -175°; N9-C10-C11-C12 -135°; O1-C2-C16-C17 108°; hydrogen bond N9-H···O1 1.90 Å | 0.76
4: O1-C2-C3-N4 179°; C7-C8-N9-C10 -1°; C8-N9-C10-C11 70°; N9-C10-C11-C12 -155°; O1-C2-C16-C17 104°; hydrogen bond N9-H···O1 1.89 Å | 1.29
5: O1-C2-C3-N4 180°; C7-C8-N9-C10 0°; C8-N9-C10-C11 -177°; N9-C10-C11-C12 -140°; O1-C2-C16-C17 102°; hydrogen bond N9-H···O1 1.89 Å | 1.98

### OC[C@@H]1CCC[C@@H]1C(F)(F)F

1: H12-O1-C2-C3 -80°; O1-C2-C3-C4 -176°; C6-C7-C8-F9 57° | 0.00
2: H12-O1-C2-C3 -179°; O1-C2-C3-C4 -61°; C6-C7-C8-F9 56° | 0.59
3: H12-O1-C2-C3 -169°; O1-C2-C3-C4 -173°; C6-C7-C8-F9 178° | 0.98
4: H12-O1-C2-C3 -70°; O1-C2-C3-C4 -59°; C6-C7-C8-F9 65° | 1.25
5: H12-O1-C2-C3 169°; O1-C2-C3-C4 53°; C6-C7-C8-F9 -176° | 1.33